Conformers of CCNC(=O)NN(C)C (computed, gas phase, atoms numbered as in the SMILES, hydrogens last, machine-learned potential, ±0.1 kcal/mol)

conformer: shape | ΔE (kcal/mol)
1: C1-C2-N3-C4 83°; C2-N3-C4-O5 1°; N3-C4-N6-N7 22°; C4-N6-N7-C8 91° | 0.00
2: C1-C2-N3-C4 75°; C2-N3-C4-O5 13°; N3-C4-N6-N7 -168°; C4-N6-N7-C8 -73° | 4.40
3: C1-C2-N3-C4 -84°; C2-N3-C4-O5 9°; N3-C4-N6-N7 -167°; C4-N6-N7-C8 -74° | 4.91
4: C1-C2-N3-C4 -176°; C2-N3-C4-O5 12°; N3-C4-N6-N7 -168°; C4-N6-N7-C8 -73° | 4.94
5: C1-C2-N3-C4 77°; C2-N3-C4-O5 11°; N3-C4-N6-N7 -172°; C4-N6-N7-C8 79° | 5.60